# Proton affinities, computed (gas phase, 298.15 K, ±2 kJ/mol)

## C#CN1CCN(C(F)(F)F)CC1

| ion formed | atom | proton affinity (kJ/mol) |
| --- | --- | --- |
| C#C[NH+]1CCN(C(F)(F)F)CC1 | N | 853 |
| C#CN1CC[NH+](C(F)(F)F)CC1 | N | 842 |

## NCCC(=NO)c1ccco1

| ion formed | atom | proton affinity (kJ/mol) |
| --- | --- | --- |
| NCCC(=[NH+]O)c1ccco1 | N | 963 |
| [NH3+]CCC(=NO)c1ccco1 | N | 961 |

## COC(O)C(=O)CC(C)(C)C

| ion formed | atom | proton affinity (kJ/mol) |
| --- | --- | --- |
| COC(O)C(=[OH+])CC(C)(C)C | O | 840 |
| C[OH+]C(O)C(=O)CC(C)(C)C | O | 821 |

## COCC(=O)C=CCC(C)(C)C

| ion formed | atom | proton affinity (kJ/mol) |
| --- | --- | --- |
| COCC(=[OH+])C=CCC(C)(C)C | O | 900 |

## N#CCN(B(O)O)C(=O)O

| ion formed | atom | proton affinity (kJ/mol) |
| --- | --- | --- |
| N#CCN(B(O)O)C(O)=[OH+] | O | 819 |
| [NH+]#CCN(B(O)O)C(=O)O | N | 792 |
| N#CCN(B(O)[OH2+])C(=O)O | O | 740 |

## O=C(Cc1cnsc1)c1ccc2nnccc2c1

| ion formed | atom | proton affinity (kJ/mol) |
| --- | --- | --- |
| O=C(Cc1cnsc1)c1ccc2n[nH+]ccc2c1 | N | 931 |
| O=C(Cc1cnsc1)c1ccc2[nH+]nccc2c1 | N | 928 |
| O=C(Cc1c[nH+]sc1)c1ccc2nnccc2c1 | N | 895 |
| [OH+]=C(Cc1cnsc1)c1ccc2nnccc2c1 | O | 843 |

## C=CCOC(=O)C(N)F

| ion formed | atom | proton affinity (kJ/mol) |
| --- | --- | --- |
| C=CCOC(=O)C([NH3+])F | N | 855 |
| C=CCOC(=[OH+])C(N)F | O | 833 |

## FC(F)c1csnn1

| ion formed | atom | proton affinity (kJ/mol) |
| --- | --- | --- |
| FC(F)c1csn[nH+]1 | N | 836 |
| FC(F)c1cs[nH+]n1 | N | 812 |

## NC(=O)c1cocc1O

| ion formed | atom | proton affinity (kJ/mol) |
| --- | --- | --- |
| NC(=[OH+])c1cocc1O | O | 883 |

## CC(C)CC(=O)OCCc1ccccc1

| ion formed | atom | proton affinity (kJ/mol) |
| --- | --- | --- |
| CC(C)CC(=[OH+])OCCc1ccccc1 | O | 864 |
| CC(C)CC(=O)[OH+]CCc1ccccc1 | O | 805 |